## Gate cut from potassium bromide, K20Br20, heated, 1.5 ps at each temperature, computed

| temperature (K) | bonds left from before heating | pieces | outcome |
| --- | --- | --- | --- |
| 300 | 100% | 1 | bends but holds |
| 700 | 99% | 1 | bends but holds |
| 1100 | 97% | 1 | bends but holds |
| 1600 | 81% | 1 | rearranges |
| 2200 | 50% | 1 | loses its order |